**Dissociation curves (calculated, gas phase, molecules kept rigid in the shapes that they have in contact, zero with the same shapes far apart, ±0.1 kcal/mol)**

C#C[C@@H]1CO1 and CF, O···C

{"distance_angstrom": 2.86, "interaction_energy_kcal_per_mol": -1.2}
{"distance_angstrom": 3.06, "interaction_energy_kcal_per_mol": -2.9}
{"distance_angstrom": 3.26, "interaction_energy_kcal_per_mol": -3.3}
{"distance_angstrom": 3.46, "interaction_energy_kcal_per_mol": -3.1}
{"distance_angstrom": 3.66, "interaction_energy_kcal_per_mol": -2.7}
{"distance_angstrom": 3.96, "interaction_energy_kcal_per_mol": -2.1}
{"distance_angstrom": 4.26, "interaction_energy_kcal_per_mol": -1.6}
{"distance_angstrom": 4.76, "interaction_energy_kcal_per_mol": -1.0}
{"distance_angstrom": 5.26, "interaction_energy_kcal_per_mol": -0.6}
{"distance_angstrom": 6.26, "interaction_energy_kcal_per_mol": -0.3}
{"distance_angstrom": 7.26, "interaction_energy_kcal_per_mol": -0.2}
{"distance_angstrom": 9.26, "interaction_energy_kcal_per_mol": -0.1}

CC#CCS and CNC(C)=O, S···H

{"distance_angstrom": 2.27, "interaction_energy_kcal_per_mol": -5.4}
{"distance_angstrom": 2.47, "interaction_energy_kcal_per_mol": -7.4}
{"distance_angstrom": 2.67, "interaction_energy_kcal_per_mol": -7.9}
{"distance_angstrom": 2.87, "interaction_energy_kcal_per_mol": -7.5}
{"distance_angstrom": 3.07, "interaction_energy_kcal_per_mol": -6.8}
{"distance_angstrom": 3.37, "interaction_energy_kcal_per_mol": -5.6}
{"distance_angstrom": 3.67, "interaction_energy_kcal_per_mol": -4.5}
{"distance_angstrom": 4.17, "interaction_energy_kcal_per_mol": -3.0}
{"distance_angstrom": 4.67, "interaction_energy_kcal_per_mol": -2.0}
{"distance_angstrom": 5.67, "interaction_energy_kcal_per_mol": -0.9}
{"distance_angstrom": 6.67, "interaction_energy_kcal_per_mol": -0.5}
{"distance_angstrom": 8.67, "interaction_energy_kcal_per_mol": -0.2}

OCC[SiH3] and Nc1ccccc1, H···C

{"distance_angstrom": 2.02, "interaction_energy_kcal_per_mol": -2.7}
{"distance_angstrom": 2.22, "interaction_energy_kcal_per_mol": -4.8}
{"distance_angstrom": 2.42, "interaction_energy_kcal_per_mol": -5.3}
{"distance_angstrom": 2.62, "interaction_energy_kcal_per_mol": -5.0}
{"distance_angstrom": 2.82, "interaction_energy_kcal_per_mol": -4.4}
{"distance_angstrom": 3.12, "interaction_energy_kcal_per_mol": -3.5}
{"distance_angstrom": 3.42, "interaction_energy_kcal_per_mol": -2.7}
{"distance_angstrom": 3.92, "interaction_energy_kcal_per_mol": -1.7}
{"distance_angstrom": 4.42, "interaction_energy_kcal_per_mol": -1.1}
{"distance_angstrom": 5.42, "interaction_energy_kcal_per_mol": -0.5}
{"distance_angstrom": 6.42, "interaction_energy_kcal_per_mol": -0.3}
{"distance_angstrom": 8.42, "interaction_energy_kcal_per_mol": -0.1}

C[P@@H]CN and O=c1cccc[nH]1, N···H

{"distance_angstrom": 1.52, "interaction_energy_kcal_per_mol": -5.8}
{"distance_angstrom": 1.72, "interaction_energy_kcal_per_mol": -11.4}
{"distance_angstrom": 1.92, "interaction_energy_kcal_per_mol": -12.7}
{"distance_angstrom": 2.12, "interaction_energy_kcal_per_mol": -12.0}
{"distance_angstrom": 2.32, "interaction_energy_kcal_per_mol": -10.6}
{"distance_angstrom": 2.62, "interaction_energy_kcal_per_mol": -8.2}
{"distance_angstrom": 2.92, "interaction_energy_kcal_per_mol": -6.1}
{"distance_angstrom": 3.42, "interaction_energy_kcal_per_mol": -3.7}
{"distance_angstrom": 3.92, "interaction_energy_kcal_per_mol": -2.2}
{"distance_angstrom": 4.92, "interaction_energy_kcal_per_mol": -0.9}
{"distance_angstrom": 5.92, "interaction_energy_kcal_per_mol": -0.4}
{"distance_angstrom": 7.92, "interaction_energy_kcal_per_mol": -0.1}